Binding of pairs of molecules (computed, gas phase, best geometry found, against the relaxed molecules far apart, machine-learned potential, ±0.4 kJ/mol):

pair: interaction energy (kJ/mol)
- c1cncnc1 with NC=O: -32.4